Geometry and vibrations (computed, isolated molecules, Å, at the energy minimum)

CC(=O)N[C@@]1(Nc2ccncn2)CCC[C@H]2OCNC[C@@H]21, C14H21N5O2:

42
CC(=O)N[C@@]1(Nc2ccncn2)CCC[C@H]2OCNC[C@@H]21 C14H21N5O2
H -2.59 -3.06 -2.52
C -0.02 0.14 1.78
H -0.39 5.15 0.24
C -1.32 -1.62 0.12
C -1.83 -2.47 -2.01
C 2.19 -0.17 -0.32
H -2.09 0.54 2.14
H 0.41 0.94 2.39
C 2.85 -2.34 -0.35
C -1.89 -1.53 1.53
H -1.14 4.68 1.76
C 3.54 0.21 -0.50
H -0.65 0.60 -2.46
N -1.65 -1.22 -2.70
C -0.95 4.36 0.73
C 4.46 -0.80 -0.60
N 1.85 -1.45 -0.24
H 0.28 -0.83 -2.06
H 2.55 -3.38 -0.29
N 4.14 -2.10 -0.53
H 3.83 1.25 -0.55
C -1.39 -0.28 2.28
H -1.62 -2.43 2.08
C -0.10 3.12 0.77
H -0.88 -3.00 -2.02
N 1.23 0.80 -0.27
C -0.70 -0.37 -1.98
H -1.36 -0.48 3.35
H -2.54 -0.75 -2.78
H 5.51 -0.57 -0.74
H -1.90 4.22 0.23
C -1.08 -0.24 -0.50
H -1.61 2.08 -0.06
H -0.38 -2.18 0.11
H 1.61 1.71 -0.02
H -2.97 -1.52 1.45
O -2.28 -2.32 -0.67
N -0.68 1.99 0.31
H 0.67 -0.71 1.81
H -2.06 0.25 -0.45
O 1.05 3.15 1.20
C -0.10 0.64 0.33

Vibrational wavenumbers, cm⁻¹: 39, 48, 59, 63, 72, 84, 92, 117, 138, 190, 200, 222, 242, 267, 307, 312, 358, 364, 384, 391, 405, 426, 437, 482, 494, 536, 547, 562, 595, 601, 639, 649, 684, 691, 737, 788, 797, 811, 841, 851, 880, 898, 923, 944, 966, 981, 986, 995, 996, 1006, 1018, 1025, 1048, 1061, 1067, 1084, 1094, 1101, 1102, 1148, 1167, 1175, 1186, 1198, 1211, 1215, 1245, 1254, 1267, 1289, 1309, 1325, 1334, 1341, 1356, 1359, 1370, 1378, 1378, 1385, 1407, 1411, 1414, 1423, 1432, 1478, 1488, 1494, 1495, 1499, 1501, 1507, 1513, 1523, 1537, 1553, 1632, 1642, 1730, 2977, 3017, 3032, 3052, 3058, 3059, 3061, 3064, 3089, 3106, 3114, 3118, 3133, 3141, 3153, 3173, 3180, 3203, 3511, 3514, 3659
Zero-point energy: 943 kJ/mol
Entropy at 298.15 K (vibrations below 60 cm^-1 counted as 60): 588.6 J/(mol K)
Rotational constants (GHz): 0.333, 0.313, 0.206

CC(=O)N[C@@]1(O)C[C@@H]2COCC[C@@H]21, C9H15NO3:

28
CC(=O)N[C@@]1(O)C[C@@H]2COCC[C@@H]21 C9H15NO3
H 0.63 -3.48 -0.51
C -1.32 -0.77 1.41
H 1.25 -2.93 1.06
C 0.47 -2.77 0.30
C -0.49 0.46 -0.69
H 1.17 4.34 -1.56
N 0.56 1.38 -1.08
H 0.14 -0.87 -2.40
H -1.25 -1.41 -1.42
C 0.57 -1.34 -0.21
H 0.55 0.33 1.31
C 0.65 2.60 -0.48
C -0.30 -0.89 -1.40
H 1.62 -1.10 -0.38
O -0.79 -3.06 0.85
H -1.97 -2.57 2.42
O -0.09 2.89 0.46
O -1.75 1.03 -0.82
H -1.57 -0.10 2.24
C -1.08 -2.18 1.93
H -2.19 -0.80 0.75
H 2.20 4.00 -0.18
H 2.39 3.07 -1.68
H -1.74 1.81 -0.26
C 1.68 3.55 -1.02
H -0.25 -2.20 2.65
C -0.11 -0.24 0.66
H 1.03 1.25 -1.96

Vibrational wavenumbers, cm⁻¹: 41, 75, 76, 93, 140, 196, 220, 278, 306, 348, 378, 400, 426, 449, 488, 500, 542, 591, 596, 642, 662, 728, 789, 822, 855, 886, 928, 938, 958, 993, 1025, 1047, 1054, 1062, 1065, 1094, 1122, 1144, 1161, 1184, 1198, 1239, 1252, 1263, 1275, 1292, 1300, 1330, 1350, 1372, 1389, 1394, 1401, 1418, 1423, 1480, 1487, 1492, 1498, 1501, 1511, 1537, 1726, 2977, 2981, 3056, 3058, 3065, 3070, 3088, 3094, 3106, 3112, 3138, 3139, 3156, 3634, 3723
Zero-point energy: 633 kJ/mol
Entropy at 298.15 K (vibrations below 60 cm^-1 counted as 60): 458.4 J/(mol K)
Rotational constants (GHz): 1.779, 0.487, 0.459